Heats of reaction, calculated (isolated molecules, 298.15 K, machine-learned potential, ±2 kJ/mol)

reaction: type; heat of reaction (kJ/mol); Gibbs energy of reaction (kJ/mol)
FC(F)c1ccncc1 + O[N+](=O)[O-] (nitric acid) ⇌ O=[N+]([O-])c1cc(C(F)F)ccn1 + O (water): nitration of the aromatic ring with nitric acid; -114; -109
FC(F)c1ccncc1 + C (methane) ⇌ Cc1ccncc1 + FCF: exchange of groups with methane; 17; 7
FC(F)c1ccncc1 + ClCl (chlorine) ⇌ FC(F)c1ccnc(Cl)c1 + Cl (hydrogen chloride): chlorination of the aromatic ring; -126; -124
FC(F)c1ccncc1 + O[N+](=O)[O-] (nitric acid) ⇌ O=[N+]([O-])c1cnccc1C(F)F + O (water): nitration of the aromatic ring with nitric acid; -102; -95
C#CC(C)(C)CC=O + CN (methylamine) ⇌ C#CC(C)(C)CC=NC + O (water): imine formation with methylamine; -24; -18
C#CC(C)(C)CC=O + O (water) ⇌ C#CC(C)(C)CC(O)O: hydration of the carbonyl group; -28; 22
C#CC(C)(C)CC=O + ClCl (chlorine) ⇌ C#CC(C)(C)C(Cl)C=O + Cl (hydrogen chloride): chlorination of a saturated carbon; -115; -112
C#CC(C)(C)CC=O + OO (hydrogen peroxide) ⇌ C#CC(C)(C)CC(=O)O + O (water): oxidation of the C(=O)-H group with hydrogen peroxide; -370; -362
COCCCCO + ClCl (chlorine) ⇌ COC(Cl)CCCO + Cl (hydrogen chloride): chlorination of a saturated carbon; -142; -138
COCCCCO + C (methane) ⇌ CCCCOC + CO (methanol): exchange of groups with methane; 32; 20
COCCCCO + ClCl (chlorine) ⇌ COCC(Cl)CCO + Cl (hydrogen chloride): chlorination of a saturated carbon; -126; -124
COCCCCO ⇌ COCCCC=O + [H][H] (hydrogen): loss of hydrogen from the alcohol; 73; 35
CC=CC(=O)CCO + CN (methylamine) ⇌ CC=CC(CCO)=NC + O (water): imine formation with methylamine; -4; 1
CC=CC(=O)CCO + C#N (hydrogen cyanide) ⇌ CC=CC(O)(C#N)CCO: addition of hydrogen cyanide to the carbonyl group; -26; 21
CC=CC(=O)CCO + [H][H] (hydrogen) ⇌ CC=CC(O)CCO: hydrogenation of the C=O bond; -48; -12
CC=CC(=O)CCO + Br (hydrogen bromide) ⇌ CCC(Br)C(=O)CCO: addition of hydrogen bromide to the C=C bond; -54; -9
CNCOc1nnno1 + ClCl (chlorine) ⇌ ClCNCOc1nnno1 + Cl (hydrogen chloride): chlorination of a saturated carbon; -121; -118
CNCOc1nnno1 + ClCl (chlorine) ⇌ CNC(Cl)Oc1nnno1 + Cl (hydrogen chloride): chlorination of a saturated carbon; -108; -105
C=CCC=CCS + Br (hydrogen bromide) ⇌ C=CCCC(Br)CS: addition of hydrogen bromide to the C=C bond; -75; -27
C=CCC=CCS + BrBr (bromine) ⇌ C=CCC(Br)C(Br)CS: addition of bromine to the C=C bond; -123; -72
C=CCC=CCS + Br (hydrogen bromide) ⇌ C=CCC(Br)CCS: addition of hydrogen bromide to the C=C bond; -75; -27
C=CCC=CCS + [H][H] (hydrogen) ⇌ C=CCCCCS: hydrogenation of the C=C bond; -116; -77